**Calculated vibrations of Fc1ccc(C(F)(F)F)nc1, C6H3F4N (gas phase, harmonic)**

Vibrational wavenumbers, cm⁻¹: 33, 93, 181, 243, 313, 369, 412, 430, 437, 516, 583, 596, 606, 644, 767, 783, 856, 865, 941, 984, 1039, 1113, 1133, 1208, 1210, 1260, 1294, 1312, 1372, 1424, 1533, 1642, 1645, 3198, 3218, 3234
Zero-point energy: 53.6 kcal/mol
Entropy at 298.15 K (vibrations below 60 cm^-1 counted as 60): 386.3 J/(mol K)
Rotational constants (GHz): 2.901, 0.636, 0.573